Conformers, calculated (gas phase, atoms numbered as in the SMILES, hydrogens last, ±0.004 eV):

CC#CNC(=O)NCl

{"conformer": "1", "shape": "C3-N4-C5-O6 -179°; N4-C5-N7-Cl8 -163°", "delta_e_ev": 0.000}
{"conformer": "2", "shape": "C3-N4-C5-O6 1°; N4-C5-N7-Cl8 -30°", "delta_e_ev": 0.018}
{"conformer": "3", "shape": "C3-N4-C5-O6 157°; N4-C5-N7-Cl8 -49°", "delta_e_ev": 0.104}
{"conformer": "4", "shape": "C3-N4-C5-O6 2°; N4-C5-N7-Cl8 -170°", "delta_e_ev": 0.159}

COc1ccc(CN(C=O)CC(C)(C)C)cc1

{"conformer": "1", "shape": "C1-O2-C3-C4 1°; C5-C6-C7-N8 67°; C6-C7-N8-C9 -96°; C7-N8-C9-O10 -6°; C7-N8-C11-C12 96°", "delta_e_ev": 0.000}
{"conformer": "2", "shape": "C1-O2-C3-C4 -180°; C5-C6-C7-N8 -106°; C6-C7-N8-C9 -94°; C7-N8-C9-O10 -7°; C7-N8-C11-C12 97°", "delta_e_ev": 0.001}
{"conformer": "3", "shape": "C1-O2-C3-C4 0°; C5-C6-C7-N8 -108°; C6-C7-N8-C9 -94°; C7-N8-C9-O10 -7°; C7-N8-C11-C12 96°", "delta_e_ev": 0.001}
{"conformer": "4", "shape": "C1-O2-C3-C4 179°; C5-C6-C7-N8 -49°; C6-C7-N8-C9 106°; C7-N8-C9-O10 -171°; C7-N8-C11-C12 -96°", "delta_e_ev": 0.001}
{"conformer": "5", "shape": "C1-O2-C3-C4 -180°; C5-C6-C7-N8 120°; C6-C7-N8-C9 105°; C7-N8-C9-O10 -170°; C7-N8-C11-C12 -97°", "delta_e_ev": 0.006}

C#CC[C@@H](CN)c1ccc(F)cc1

{"conformer": "1", "shape": "C2-C3-C4-C5 62°; C3-C4-C5-N6 -175°; C4-C5-N6-H20 -67°; C3-C4-C7-C8 122°", "delta_e_ev": 0.000}
{"conformer": "2", "shape": "C2-C3-C4-C5 175°; C3-C4-C5-N6 -174°; C4-C5-N6-H20 178°; C3-C4-C7-C8 -61°", "delta_e_ev": 0.013}
{"conformer": "3", "shape": "C2-C3-C4-C5 173°; C3-C4-C5-N6 -178°; C4-C5-N6-H20 -57°; C3-C4-C7-C8 114°", "delta_e_ev": 0.017}
{"conformer": "4", "shape": "C2-C3-C4-C5 -59°; C3-C4-C5-N6 -172°; C4-C5-N6-H20 -64°; C3-C4-C7-C8 103°", "delta_e_ev": 0.025}
{"conformer": "5", "shape": "C2-C3-C4-C5 172°; C3-C4-C5-N6 -61°; C4-C5-N6-H20 -70°; C3-C4-C7-C8 120°", "delta_e_ev": 0.027}

CO/C=C/C=C\CC#N

{"conformer": "1", "shape": "C1-O2-C3-C4 0°; C3-C4-C5-C6 -180°; C5-C6-C7-C8 -117°", "delta_e_ev": 0.000}
{"conformer": "2", "shape": "C1-O2-C3-C4 180°; C3-C4-C5-C6 180°; C5-C6-C7-C8 121°", "delta_e_ev": 0.080}
{"conformer": "3", "shape": "C1-O2-C3-C4 -1°; C3-C4-C5-C6 -44°; C5-C6-C7-C8 101°", "delta_e_ev": 0.098}
{"conformer": "4", "shape": "C1-O2-C3-C4 2°; C3-C4-C5-C6 44°; C5-C6-C7-C8 139°", "delta_e_ev": 0.118}

CO/C=C\C=C\CC#N

{"conformer": "1", "shape": "C1-O2-C3-C4 173°; C3-C4-C5-C6 179°; C5-C6-C7-C8 -1°", "delta_e_ev": 0.000}
{"conformer": "2", "shape": "C1-O2-C3-C4 -169°; C3-C4-C5-C6 -179°; C5-C6-C7-C8 120°", "delta_e_ev": 0.015}
{"conformer": "3", "shape": "C1-O2-C3-C4 178°; C3-C4-C5-C6 2°; C5-C6-C7-C8 0°", "delta_e_ev": 0.059}
{"conformer": "4", "shape": "C1-O2-C3-C4 0°; C3-C4-C5-C6 180°; C5-C6-C7-C8 0°", "delta_e_ev": 0.091}

OCOc1ccccc1

{"conformer": "1", "shape": "H10-O1-C2-O3 63°; O1-C2-O3-C4 75°; C2-O3-C4-C5 168°", "delta_e_ev": 0.000}
{"conformer": "2", "shape": "H10-O1-C2-O3 -68°; O1-C2-O3-C4 74°; C2-O3-C4-C5 5°", "delta_e_ev": 0.066}
{"conformer": "3", "shape": "H10-O1-C2-O3 63°; O1-C2-O3-C4 -179°; C2-O3-C4-C5 177°", "delta_e_ev": 0.093}